Acidities (calculated, isolated molecules, 298.15 K, from a machine-learned potential, ±1.8 kJ/mol)

CC(CN)C(C)(C)C:

ion formed,atom,deprotonation enthalpy (kJ/mol)
CC(C[NH-])C(C)(C)C,N,1645

CC(CN)C(N)=O:

ion formed,atom,deprotonation enthalpy (kJ/mol)
CC(CN)C([NH-])=O,N,1497
C[C-](CN)C(N)=O,C,1570

CC(CN)C1CO1:

ion formed,atom,deprotonation enthalpy (kJ/mol)
CC(C[NH-])C1CO1,N,1638